Computed effects of one substituent (isolated molecules, 298.15 K, ±2 kJ/mol)

**Bond dissociation enthalpy**

substituent    molecule                    product                              bond dissociation enthalpy (kJ/mol)
carboxy        O=C(CBr)CC(O)C(=O)O         O=C([CH]C(O)C(=O)O)CBr + [H]         387
mercapto       O=C(CBr)CC(O)S              O=C([CH]C(O)S)CBr + [H]              388
H              O=C(CBr)CCO                 O=C([CH]CO)CBr + [H]                 391
vinyl          C=CC(O)CC(=O)CBr            C=CC(O)[CH]C(=O)CBr + [H]            394
4-cyanophenyl  N#Cc1ccc(C(O)CC(=O)CBr)cc1  N#Cc1ccc(C(O)[CH]C(=O)CBr)cc1 + [H]  395
ethynyl        C#CC(O)CC(=O)CBr            C#CC(O)[CH]C(=O)CBr + [H]            397
cyano          N#CC(O)CC(=O)CBr            N#CC(O)[CH]C(=O)CBr + [H]            400
phenoxy        O=C(CBr)CC(O)Oc1ccccc1      O=C([CH]C(O)Oc1ccccc1)CBr + [H]      402
acetamido      CC(=O)NC(O)CC(=O)CBr        CC(=O)NC(O)[CH]C(=O)CBr + [H]        406

**Proton affinity**

substituent      molecule          product                proton affinity (kJ/mol)
carboxy          O=C(O)PCCF        O=C(O)[PH2+]CCF        828
cyanomethyl      N#CCPCCF          N#CC[PH2+]CCF          839
H                FCCP              FCC[PH3+]              843
4-pyridyl        FCCPc1ccncc1      FCC[PH2+]c1ccncc1      883
hydroxymethyl    OCPCCF            OC[PH2+]CCF            886
2-furyl          FCCPc1ccco1       FCC[PH2+]c1ccco1       891
dihydroxyboryl   OB(O)PCCF         OB(O)[PH2+]CCF         896
2-hydroxyethyl   OCCPCCF           OCC[PH2+]CCF           929
4-methoxyphenyl  COc1ccc(PCCF)cc1  COc1ccc([PH2+]CCF)cc1  932